**Bond strengths (calculated, gas phase, 298.15 K, some bonds left out, from a machine-learned potential, ±2 kJ/mol)**

NCC1CN(C(=O)O)CCO1:

| bond | radicals formed | bond dissociation enthalpy (kJ/mol) |
| --- | --- | --- |
| C-C | [CH2]N + O=C(O)N1C[CH]OCC1 | 346 |
| C-N | [NH2] + [CH2]C1CN(C(=O)O)CCO1 | 365 |
| C-H | N[CH]C1CN(C(=O)O)CCO1 + [H] | 384 |
| C-H | NCC1CN(C(=O)O)[CH]CO1 + [H] | 395 |
| C-H | NCC1[CH]N(C(=O)O)CCO1 + [H] | 397 |
| C-N | NCC1C[N]CCO1 + O=[C]O | 404 |
| C-H | NC[C]1CN(C(=O)O)CCO1 + [H] | 405 |
| C-H | NCC1CN(C(=O)O)C[CH]O1 + [H] | 408 |
| N-H | [NH]CC1CN(C(=O)O)CCO1 + [H] | 419 |
| C-O | NCC1CN([C]=O)CCO1 + [OH] | 452 |
| O-H | NCC1CN(C([O])=O)CCO1 + [H] | 453 |

CC(=S)CN:

| bond | radicals formed | bond dissociation enthalpy (kJ/mol) |
| --- | --- | --- |
| C-H | CC(=S)[CH]N + [H] | 268 |
| C-N | [CH2]C(C)=S + [NH2] | 281 |
| C-C | C[C]=S + [CH2]N | 318 |
| C-H | [CH2]C(=S)CN + [H] | 347 |
| C-C | [CH3] + NC[C]=S | 348 |
| N-H | CC(=S)C[NH] + [H] | 417 |

CC(=O)c1cccc(F)c1:

| bond | radicals formed | bond dissociation enthalpy (kJ/mol) |
| --- | --- | --- |
| C-C | [CH3] + O=[C]c1cccc(F)c1 | 357 |
| C-H | [CH2]C(=O)c1cccc(F)c1 + [H] | 404 |
| C-C | C[C]=O + Fc1c[c]ccc1 | 408 |
| C-H | CC(=O)c1[c]ccc(F)c1 + [H] | 472 |
| C-H | CC(=O)c1c[c]cc(F)c1 + [H] | 473 |
| C-H | CC(=O)c1[c]c(F)ccc1 + [H] | 479 |
| C-H | CC(=O)c1cc[c]c(F)c1 + [H] | 483 |
| C-F | CC(=O)c1c[c]ccc1 + [F] | 528 |

N#Cc1ccc(C(O)=CC(=O)CC(F)(F)F)cc1:

| bond | radicals formed | bond dissociation enthalpy (kJ/mol) |
| --- | --- | --- |
| C-C | N#Cc1ccc(C(O)=C[C]=O)cc1 + [CH2]C(F)(F)F | 371 |
| C-C | [CH2]C(=O)C=C(O)c1ccc(C#N)cc1 + F[C](F)F | 383 |
| O-H | N#Cc1ccc(C([O])=CC(=O)CC(F)(F)F)cc1 + [H] | 405 |
| C-H | N#Cc1ccc(C(O)=CC(=O)[CH]C(F)(F)F)cc1 + [H] | 409 |
| C-C | [CH]=C(O)c1ccc(C#N)cc1 + O=[C]CC(F)(F)F | 461 |
| C-H | N#Cc1c[c]c(C(O)=CC(=O)CC(F)(F)F)cc1 + [H] | 472 |
| C-O | N#Cc1ccc([C]=CC(=O)CC(F)(F)F)cc1 + [OH] | 475 |
| C-H | N#Cc1[c]cc(C(O)=CC(=O)CC(F)(F)F)cc1 + [H] | 480 |
| C-H | N#Cc1ccc(C(O)=[C]C(=O)CC(F)(F)F)cc1 + [H] | 485 |
| C-F | N#Cc1ccc(C(O)=CC(=O)C[C](F)F)cc1 + [F] | 529 |
| C-C | [C]#N + O=C(C=C(O)c1cc[c]cc1)CC(F)(F)F | 556 |

COC=CC=CCC(=O)O:

| bond | radicals formed | bond dissociation enthalpy (kJ/mol) |
| --- | --- | --- |
| C-O | [CH3] + [O]C=CC=CCC(=O)O | 227 |
| C-C | [CH2]C=CC=COC + O=[C]O | 304 |
| C-H | COC=CC=C[CH]C(=O)O + [H] | 323 |
| C-C | [CH]=CC=COC + [CH2]C(=O)O | 408 |
| C-H | [CH2]OC=CC=CCC(=O)O + [H] | 411 |
| C-O | C[O] + [CH]=CC=CCC(=O)O | 425 |
| C-H | COC=C[C]=CCC(=O)O + [H] | 431 |
| C-H | COC=[C]C=CCC(=O)O + [H] | 437 |
| C-O | COC=CC=CC[C]=O + [OH] | 456 |
| O-H | COC=CC=CCC([O])=O + [H] | 457 |
| C-H | CO[C]=CC=CCC(=O)O + [H] | 460 |
| C-H | COC=CC=[C]CC(=O)O + [H] | 462 |
| C-C | [CH]=COC + [CH]=CCC(=O)O | 493 |